# Isomers (computed, isolated molecules, 298.15 K, from a machine-learned potential, ±0.014 eV)

## C8H15NO3S

isomer	relative enthalpy (eV)
NS(=O)(=O)[C@@H]1CC[C@@H]2COC[C@H]2C1	0.100
NS(=O)(=O)[C@@H]1CC[C@H]2COC[C@@H]2C1	0.035
NS(=O)(=O)[C@@H]1CC[C@H]2COC[C@H]2C1	0.008
NS(=O)(=O)[C@@H]1CC[C@@H]2COC[C@@H]2C1	0.000

## C8H8OS

isomer	relative enthalpy (eV)
COC=C=Cc1cccs1	2.106
S/C=C/C=C/c1ccco1	1.284
O=Cc1ccc(C2CC2)s1	0.966
C=Cc1ccc(C(C)=O)s1	0.317
CSc1cccc(C=O)c1	0.000

## C14H10N4O2S2

isomer	relative enthalpy (eV)
O=S(=O)(c1ccccc1)c1cccc(/N=C\c2nnns2)c1	0.047
O=S(=O)(c1ccccc1)c1cccc(/N=C/c2nnns2)c1	0.000

## C16H21F2N3O3

isomer	relative enthalpy (eV)
C[C@@H](c1cnon1)[C@@H]1CC[C@@H](OC[C@@]2(C#N)CCO2)C[C@H](F)[C@@H]1F	0.153
C[C@@H](c1cnon1)[C@@H]1CC[C@@H](OC[C@]2(C#N)CCO2)C[C@H](F)[C@H]1F	0.020
C[C@@H](c1cnon1)[C@@H]1CC[C@@H](OC[C@@]2(C#N)CCO2)C[C@@H](F)[C@H]1F	0.010
C[C@@H](c1cnon1)[C@@H]1CC[C@H](OC[C@@]2(C#N)CCO2)C[C@@H](F)[C@@H]1F	0.000

## C14H11N5O4

isomer	relative enthalpy (eV)
O=C(O)c1occc1/N=N\c1ccccc1NCc1ncno1	0.337
O=C(O)c1occc1/N=N/c1ccccc1NCc1ncno1	0.000

## C12H18N2O3S2

isomer	relative enthalpy (eV)
O=S(=O)(N[C@@H]1CCCSC1)[C@@H]1CCc2nocc2C1	0.035
O=S(=O)(N[C@@H]1CCCSC1)[C@H]1CCc2nocc2C1	0.000